## Bond dissociation enthalpies (calculated, gas phase, 298.15 K, some bonds left out, from a machine-learned potential, ±0.5 kcal/mol)

### CC(C=O)CCCN

bond	radicals formed	bond dissociation enthalpy (kcal/mol)
C-H	[CH2]C(C=O)CCCN + hydrogen atom, [H]	101.6
N-H	CC(C=O)CCC[NH] + hydrogen atom, [H]	99.4
C-H	CC(C=O)C[CH]CN + hydrogen atom, [H]	99.2
C-H	CC([CH]CCN)C=O + hydrogen atom, [H]	98.6
C-H	CC(C=O)CC[CH]N + hydrogen atom, [H]	90.8
C-C	[CH2]C(C)C=O + [CH2]CN	89.4
C-H	CC([C]=O)CCCN + hydrogen atom, [H]	89.2
C-N	[CH2]CCC(C)C=O + amino radical, [NH2]	85.7
C-H	C[C](C=O)CCCN + hydrogen atom, [H]	85.5
C-C	[CH2]CC(C)C=O + [CH2]N	82.2
C-C	C[CH]CCCN + formyl radical, [CH]=O	82.2
C-C	C[CH]C=O + [CH2]CCN	78.4
C-C	methyl radical, [CH3] + NCCC[CH]C=O	77.7

### C=Cc1cc(C(N)=O)cc([N+](=O)[O-])c1

bond	radicals formed	bond dissociation enthalpy (kcal/mol)
C-C	vinyl radical, [CH]=C + NC(=O)c1c[c]cc([N+](=O)[O-])c1	117.0
C-H	C=Cc1[c]c([N+](=O)[O-])cc(C(N)=O)c1 + hydrogen atom, [H]	115.2
C-H	C=Cc1cc(C(N)=O)[c]c([N+](=O)[O-])c1 + hydrogen atom, [H]	113.9
C-H	C=Cc1[c]c(C(N)=O)cc([N+](=O)[O-])c1 + hydrogen atom, [H]	112.0
N-H	C=Cc1cc(C([NH])=O)cc([N+](=O)[O-])c1 + hydrogen atom, [H]	111.4
C-H	[CH]=Cc1cc(C(N)=O)cc([N+](=O)[O-])c1 + hydrogen atom, [H]	111.2
C-H	C=[C]c1cc(C(N)=O)cc([N+](=O)[O-])c1 + hydrogen atom, [H]	104.1
C-C	C=Cc1c[c]cc([N+](=O)[O-])c1 + N[C]=O	100.8
C-N	C=Cc1cc([C]=O)cc([N+](=O)[O-])c1 + amino radical, [NH2]	99.5
C-N	C=Cc1c[c]cc(C(N)=O)c1 + O=[N+][O-]	73.2

### COOC(=O)COC(C)=O

bond	radicals formed	bond dissociation enthalpy (kcal/mol)
C-O	COOC(=O)C[O] + acetyl radical, C[C]=O	102.2
C-H	[CH2]C(=O)OCC(=O)OOC + hydrogen atom, [H]	98.8
C-C	COOC(=O)CO[C]=O + methyl radical, [CH3]	96.9
C-H	COOC(=O)[CH]OC(C)=O + hydrogen atom, [H]	93.7
C-O	[CH2]C(=O)OOC + CC([O])=O	82.8
C-O	CO[O] + CC(=O)OC[C]=O	77.4
C-O	methyl radical, [CH3] + CC(=O)OCC(=O)O[O]	75.2
O-O	methoxy radical, C[O] + CC(=O)OCC([O])=O	38.2

### COCOC(=O)COOC

bond	radicals formed	bond dissociation enthalpy (kcal/mol)
C-H	[CH2]OCOC(=O)COOC + hydrogen atom, [H]	98.2
C-H	CO[CH]OC(=O)COOC + hydrogen atom, [H]	98.0
C-O	COC[O] + COOC[C]=O	95.9
C-O	methoxy radical, C[O] + [CH2]OC(=O)COOC	88.7
C-O	methyl radical, [CH3] + COOCC(=O)OC[O]	82.5
C-O	COCOC(=O)CO[O] + methyl radical, [CH3]	69.9
C-O	[CH2]C(=O)OCOC + CO[O]	63.0
O-O	COCOC(=O)C[O] + methoxy radical, C[O]	40.0

### C=CCC(=O)Cc1ccco1

bond	radicals formed	bond dissociation enthalpy (kcal/mol)
C-H	C=CCC(=O)Cc1[c]cco1 + hydrogen atom, [H]	120.0
C-H	C=CCC(=O)Cc1cc[c]o1 + hydrogen atom, [H]	120.0
C-H	C=CCC(=O)Cc1c[c]co1 + hydrogen atom, [H]	119.9
C-H	[CH]=CCC(=O)Cc1ccco1 + hydrogen atom, [H]	111.7
C-H	C=[C]CC(=O)Cc1ccco1 + hydrogen atom, [H]	108.4
C-C	[CH2]C(=O)CC=C + [c]1ccco1	106.0
C-C	vinyl radical, [CH]=C + [CH2]C(=O)Cc1ccco1	94.3
C-H	C=C[CH]C(=O)Cc1ccco1 + hydrogen atom, [H]	80.7
C-H	C=CCC(=O)[CH]c1ccco1 + hydrogen atom, [H]	78.8
C-C	allyl radical, [CH2]C=C + O=[C]Cc1ccco1	70.2
C-C	C=CC[C]=O + [CH2]c1ccco1	68.1

### C=COC(C=C)C(=O)OC

bond	radicals formed	bond dissociation enthalpy (kcal/mol)
C-H	[CH]=COC(C=C)C(=O)OC + hydrogen atom, [H]	113.9
C-H	[CH]=CC(OC=C)C(=O)OC + hydrogen atom, [H]	111.9
C-H	C=[C]C(OC=C)C(=O)OC + hydrogen atom, [H]	110.8
C-H	C=[C]OC(C=C)C(=O)OC + hydrogen atom, [H]	110.1
C-O	vinyl radical, [CH]=C + C=CC([O])C(=O)OC	102.3
C-H	[CH2]OC(=O)C(C=C)OC=C + hydrogen atom, [H]	99.8
C-O	C=COC([C]=O)C=C + methoxy radical, C[O]	99.1
C-C	C=CO[CH]C(=O)OC + vinyl radical, [CH]=C	90.6
C-O	C=COC(C=C)C([O])=O + methyl radical, [CH3]	89.0
C-H	C=CO[C](C=C)C(=O)OC + hydrogen atom, [H]	79.0
C-C	C=C[CH]OC=C + CO[C]=O	73.7
C-O	C=C[O] + C=C[CH]C(=O)OC	44.2

### COC(=O)CNS(=O)(=O)c1cccc(N)c1

bond	radicals formed	bond dissociation enthalpy (kcal/mol)
C-H	COC(=O)CNS(=O)(=O)c1[c]ccc(N)c1 + hydrogen atom, [H]	115.8
C-H	COC(=O)CNS(=O)(=O)c1[c]c(N)ccc1 + hydrogen atom, [H]	114.8
C-H	COC(=O)CNS(=O)(=O)c1cc[c]c(N)c1 + hydrogen atom, [H]	113.5
C-H	COC(=O)CNS(=O)(=O)c1c[c]cc(N)c1 + hydrogen atom, [H]	113.0
N-H	COC(=O)C[N]S(=O)(=O)c1cccc(N)c1 + hydrogen atom, [H]	106.2
C-N	COC(=O)CNS(=O)(=O)c1c[c]ccc1 + amino radical, [NH2]	105.8
C-O	methoxy radical, C[O] + Nc1cccc(S(=O)(=O)NC[C]=O)c1	102.3
C-H	[CH2]OC(=O)CNS(=O)(=O)c1cccc(N)c1 + hydrogen atom, [H]	100.5
N-H	COC(=O)CNS(=O)(=O)c1cccc([NH])c1 + hydrogen atom, [H]	92.5
C-O	methyl radical, [CH3] + Nc1cccc(S(=O)(=O)NCC([O])=O)c1	90.6
C-C	CO[C]=O + [CH2]NS(=O)(=O)c1cccc(N)c1	89.9
C-S	COC(=O)CN[S](=O)=O + Nc1c[c]ccc1	87.0
C-H	COC(=O)[CH]NS(=O)(=O)c1cccc(N)c1 + hydrogen atom, [H]	86.7
C-N	[CH2]C(=O)OC + [NH]S(=O)(=O)c1cccc(N)c1	86.6
N-S	COC(=O)C[NH] + Nc1cccc([S](=O)=O)c1	75.1